Computed electron affinities of radicals (isolated molecules, 298.15 K, ±0.02 eV)

| radical | anion | electron affinity (eV) |
| --- | --- | --- |
| COC(=O)[CH]OC(C)=O | COC(=O)[CH-]OC(C)=O | 1.741 |
| [CH2]C(=O)OCC(=O)OC | [CH2-]C(=O)OCC(=O)OC | 1.984 |
| [CH2]C(=O)OCc1ccc(OC)cc1 | [CH2-]C(=O)OCc1ccc(OC)cc1 | 1.872 |
| [CH2]C(=O)OCSC | [CH2-]C(=O)OCSC | 2.059 |
| [C]#CC(C)OC(C)=O | [C-]#CC(C)OC(C)=O | 3.303 |
| C#CC(C)OC([CH2])=O | C#CC(C)OC([CH2-])=O | 1.941 |
| [C]#CC(CCC(C)=O)OC(C)=O | [C-]#CC(CCC(C)=O)OC(C)=O | 3.581 |
| C#CC(C[CH]C(C)=O)OC(C)=O | C#CC(C[CH-]C(C)=O)OC(C)=O | 2.088 |
| C#CC(CCC([CH2])=O)OC(C)=O | C#CC(CCC([CH2-])=O)OC(C)=O | 2.139 |
| C#CC(CCC(C)=O)OC([CH2])=O | C#CC(CCC(C)=O)OC([CH2-])=O | 2.248 |
| [C]#CC(COC(C)=O)OC(C)=O | [C-]#CC(COC(C)=O)OC(C)=O | 3.494 |
| C#CC(COC([CH2])=O)OC(C)=O | C#CC(COC([CH2-])=O)OC(C)=O | 2.065 |
| C#CC(COC(C)=O)OC([CH2])=O | C#CC(COC(C)=O)OC([CH2-])=O | 2.101 |